Electron affinities of radicals, computed (isolated molecules, 298.15 K, ±0.02 eV)

radical,anion,electron affinity (eV)
C=C(C)[CH]C(=O)OCOC(C)=O,C=C(C)[CH-]C(=O)OCOC(C)=O,2.042
[CH2]C(=O)OC(CC(F)(F)F)C1CC1,[CH2-]C(=O)OC(CC(F)(F)F)C1CC1,2.094
CS(=O)(=O)[C](CS)CCCN,CS(=O)(=O)[C-](CS)CCCN,2.149
[CH2]C(=O)OCOC(=O)CC(=C)C,C=C(C)CC(=O)OCOC([CH2-])=O,2.200
[CH2]S(=O)(=O)c1c[nH]c2cc(OC(C)=O)ccc12,[CH2-]S(=O)(=O)c1c[nH]c2cc(OC(C)=O)ccc12,2.261
COC(=O)N1CCC(C[O])C1,COC(=O)N1CCC(C[O-])C1,2.275
[CH2]C(=O)Oc1ccc2c(S(C)(=O)=O)c[nH]c2c1,[CH2-]C(=O)Oc1ccc2c(S(C)(=O)=O)c[nH]c2c1,2.448
[CH2]S(=O)(=O)C(CS)CCCN,[CH2-]S(=O)(=O)C(CS)CCCN,2.508
CS(=O)(=O)C(C[S])CCCN,CS(=O)(=O)C(C[S-])CCCN,2.731
COC(=O)[C]1CC(N(C)C)OC1=O,COC(=O)[C-]1CC(N(C)C)OC1=O,2.759
COc1cccc2c1[N]C(C(N)=O)=C2,COc1cccc2cc(C(N)=O)[n-]c12,2.901
[O]c1ccnnc1CC1CCOC1,[O-]c1ccnnc1CC1CCOC1,3.326
CC(=O)Oc1ccc2c(c1)[N]C=C2S(C)(=O)=O,CC(=O)Oc1ccc2c(S(C)(=O)=O)c[n-]c2c1,3.558